## Conformers, computed (gas phase, atoms numbered as in the SMILES, hydrogens last, ±0.1 kcal/mol)

### CC(=O)O[C@@H](C[S@](C)=O)[C@H]1CO1

conformer	shape	energy above the lowest (kcal/mol)
1	C1-C2-O4-C5 -178°; C2-O4-C5-C6 72°; O4-C5-C6-S7 40°; C5-C6-S7-C8 174°; O4-C5-C10-C11 96°	0.00
2	C1-C2-O4-C5 -169°; C2-O4-C5-C6 100°; O4-C5-C6-S7 -66°; C5-C6-S7-C8 -178°; O4-C5-C10-C11 101°	0.07
3	C1-C2-O4-C5 -178°; C2-O4-C5-C6 100°; O4-C5-C6-S7 -62°; C5-C6-S7-C8 -72°; O4-C5-C10-C11 96°	0.34
4	C1-C2-O4-C5 -174°; C2-O4-C5-C6 154°; O4-C5-C6-S7 -70°; C5-C6-S7-C8 90°; O4-C5-C10-C11 104°	0.57
5	C1-C2-O4-C5 177°; C2-O4-C5-C6 80°; O4-C5-C6-S7 60°; C5-C6-S7-C8 -175°; O4-C5-C10-C11 -18°	0.57

### NS(=O)(=O)c1ccc(/N=C\c2n[nH]nc2F)nn1

conformer	shape	energy above the lowest (kcal/mol)
1	H19-N1-S2-O3 173°; N1-S2-C5-C6 145°; C7-C8-N9-C10 114°; N9-C10-C11-N12 -13°	0.00
2	H19-N1-S2-O3 13°; N1-S2-C5-C6 -125°; C7-C8-N9-C10 132°; N9-C10-C11-N12 161°	1.48
3	H19-N1-S2-O3 -15°; N1-S2-C5-C6 126°; C7-C8-N9-C10 130°; N9-C10-C11-N12 163°	1.52
4	H19-N1-S2-O3 -14°; N1-S2-C5-C6 126°; C7-C8-N9-C10 117°; N9-C10-C11-N12 -15°	1.86

### C[C@@H](NO)c1ncncc1C#N

conformer	shape	energy above the lowest (kcal/mol)
1	C1-C2-N3-O4 -167°; C2-N3-O4-H18 -131°; C1-C2-C5-N6 102°	0.00
2	C1-C2-N3-O4 -62°; C2-N3-O4-H18 -120°; C1-C2-C5-N6 -23°	0.32
3	C1-C2-N3-O4 -169°; C2-N3-O4-H18 -129°; C1-C2-C5-N6 -49°	0.41
4	C1-C2-N3-O4 76°; C2-N3-O4-H18 -120°; C1-C2-C5-N6 147°	0.73
5	C1-C2-N3-O4 -66°; C2-N3-O4-H18 -123°; C1-C2-C5-N6 103°	1.32